**Bond lengths and angles of CC(=O)N/C=C\[C@H](O)c1ccc(F)cc1 (computed, gas phase, atoms numbered as in the SMILES, hydrogens last)**

bond,length (Å)
C1-C2,1.507
C2=O3,1.216
C2-N4,1.370
N4-C5,1.389
C5=C6,1.338
C6-C7,1.499
C7-O8,1.432
C7-C9,1.512
C9:C10,1.391
C10:C11,1.393
C11:C12,1.380
C12-F13,1.342
C12:C14,1.386
C14:C15,1.386
C15:C9,1.396

angle,value (degrees)
C1-C2-O3,122.3
C1-C2-N4,114.9
O3-C2-N4,122.8
C2-N4-C5,121.7
N4-C5-C6,126.8
C5-C6-C7,129.3
C6-C7-O8,109.7
C6-C7-C9,111.6
O8-C7-C9,110.7
C7-C9-C10,120.7
C7-C9-C15,120.1
C10-C9-C15,119.2
C9-C10-C11,120.9
C10-C11-C12,118.2